Tautomeric equilibria, calculated (isolated molecules, 298.15 K, ±1.5 kJ/mol)

tautomer A: tautomer B; ΔH (A to B) (kJ/mol); ΔG (A to B) (kJ/mol)
O=CCCBr: OC=CCBr; 30.5; 32.0
CCC1SC=NC1=O: CCc1scnc1O; -5.3; -5.5
CN(CCl)C(O)C=S: CN(CCl)C(=O)CS; -109.2; -114.1
CN(CCl)C(O)=CS: CN(CCl)C(=O)CS; -64.3; -68.8
CC(C)C(C)CC(=N)O: CC(C)C(C)CC(N)=O; -47.6; -49.6
CC(C)C(C)C=C(N)O: CC(C)C(C)CC(N)=O; -95.0; -96.6